# Enthalpies of isomers, calculated (gas phase, 298.15 K)

## C8H5N3O5S (±3 kJ/mol)

| isomer | enthalpy above the lowest of these (kJ/mol) |
| --- | --- |
| O=C(O)c1cccc(S(=O)(=O)c2nnno2)c1 | 0.0 |
| O=[N+]([O-])c1cc(S(=O)(=O)c2ccco2)ncn1 | 207.6 |

## C12H14N2O2 (±1.1 kJ/mol)

| isomer | enthalpy above the lowest of these (kJ/mol) |
| --- | --- |
| CCc1ccc(N/C=N\O)c2c1[C@@H](C=O)C2 | 0.0 |
| CCc1ccc(N/C=N/O)c2c1[C@@H](C=O)C2 | 17.3 |

## C13H15F3N2O2 (±1.3 kJ/mol)

| isomer | enthalpy above the lowest of these (kJ/mol) |
| --- | --- |
| Nc1ccc(C(=O)N[C@@H]2CC[C@H](OC(F)(F)F)C2)cc1 | 0.0 |
| Nc1ccc(C(=O)N[C@@H]2CC[C@@H](OC(F)(F)F)C2)cc1 | 2.9 |

## C13H22N6O3S (±1.4 kJ/mol)

| isomer | enthalpy above the lowest of these (kJ/mol) |
| --- | --- |
| C=CN(c1nnn[nH]1)[C@@H]1[C@@H](OCC)OCN(CO)[C@@H]2CCS[C@@H]12 | 12.8 |
| C=CN(c1nnn[nH]1)[C@@H]1[C@@H](OCC)OCN(CO)[C@H]2CCS[C@@H]12 | 19.4 |
| C=CN(c1nnn[nH]1)[C@@H]1[C@H](OCC)OCN(CO)[C@@H]2CCS[C@@H]12 | 0.0 |
| C=CN(c1nnn[nH]1)[C@@H]1[C@@H](OCC)OCN(CO)[C@@H]2CCS[C@H]12 | 13.4 |